**Geometry and vibrations, computed (gas phase, Å, at the energy minimum)**

Nc1cncc(Cl)c1, C5H5ClN2

13
Nc1cncc(Cl)c1 C5H5ClN2
H 1.057 -0.029 2.835
H -0.536 -1.240 -2.489
C -0.004 0.989 1.264
H -1.279 0.248 -2.412
C 0.593 -1.214 -0.164
C -0.135 -0.199 -0.795
C -0.438 0.937 -0.049
H 0.851 -2.111 -0.715
H -0.992 1.761 -0.478
N 1.006 -1.153 1.098
C 0.715 -0.066 1.811
Cl -0.358 2.375 2.233
N -0.480 -0.299 -2.138

Frequencies (harmonic, cm-1): 182, 221, 239, 278, 402, 425, 457, 543, 555, 617, 694, 711, 878, 896, 928, 933, 1032, 1102, 1126, 1192, 1268, 1304, 1353, 1472, 1494, 1612, 1635, 1668, 3156, 3195, 3200, 3572, 3676
Zero-point energy: 60.1 kcal/mol
Entropy at 298.15 K (vibrations below 60 cm^-1 counted as 60): 345.3 J/(mol K)
Rotational constants (GHz): 3.556, 1.215, 0.906

O=CN1CC[C@@H]([N+](=O)[O-])CC1=O, C6H8N2O4

20
O=CN1CC[C@@H]([N+](=O)[O-])CC1=O C6H8N2O4
C 1.191 -0.275 1.078
C 0.459 1.824 -1.966
H 2.001 -0.997 1.131
N 0.286 0.976 -0.874
H -2.240 -0.436 0.905
O 0.485 -2.232 -0.603
C -1.265 0.034 0.796
C 1.414 0.546 -0.176
H 1.318 0.418 1.913
C -0.165 -0.924 1.226
O -1.135 -2.956 0.649
H -0.334 -1.292 2.234
H -1.756 1.272 -0.900
C -1.068 0.473 -0.640
N -0.268 -2.150 0.356
H -1.227 0.896 1.463
O -0.463 2.177 -2.659
O 2.533 0.870 -0.500
H 1.497 2.128 -2.107
H -1.262 -0.353 -1.327

Frequencies (harmonic, cm-1): 44, 55, 72, 158, 186, 253, 281, 313, 339, 372, 405, 473, 549, 586, 617, 641, 708, 785, 797, 877, 916, 922, 964, 1015, 1048, 1081, 1118, 1133, 1198, 1238, 1257, 1308, 1333, 1341, 1366, 1377, 1388, 1405, 1409, 1443, 1456, 1489, 1530, 1613, 1758, 1780, 3053, 3060, 3065, 3109, 3124, 3128, 3133, 3141
Zero-point energy: 96.1 kcal/mol
Entropy at 298.15 K (vibrations below 60 cm^-1 counted as 60): 426.8 J/(mol K)
Rotational constants (GHz): 1.608, 0.725, 0.623